## Isomers of C17H23N3 (computed, isolated molecules, 298.15 K, machine-learned potential, ±1.3 kJ/mol)

isomer	ΔH relative to the lowest isomer listed (kJ/mol)
C=C[C@]1(/N=C/c2ccc3c(c2)NCC3)CCCCCN1	0
C=C[C@]1(/N=C\c2ccc3c(c2)NCC3)CCCCCN1	43